Geometry (computed, gas phase, Å, at the energy minimum)

**FC(F)(F)O[C@@]1(O[C@@]23CNCC[C@@H]2CCO3)CCCOC1, C13H20F3NO4**

41
FC(F)(F)O[C@@]1(O[C@@]23CNCC[C@@H]2CCO3)CCCOC1
F -2.1051 2.4505 2.2378
C -0.8521 2.0496 1.9858
F -0.0361 2.9502 2.5135
F -0.6850 0.9020 2.6565
O -0.5764 1.9609 0.6811
C -1.0288 0.8341 -0.1243
O -0.3402 -0.3252 0.2277
C 1.0044 -0.5969 -0.2084
C 2.0148 0.4816 0.1767
N 2.4067 0.3802 1.5706
C 3.0950 -0.8817 1.8709
C 2.7823 -1.9971 0.8672
C 1.3249 -1.9598 0.4357
C 0.9950 -2.9698 -0.6789
C 0.4747 -2.1010 -1.8231
O 1.0437 -0.8104 -1.5923
C -2.5069 0.5229 0.0796
C -3.4092 1.6422 -0.4295
C -3.0065 2.0323 -1.8376
O -1.6389 2.3998 -1.8801
C -0.8027 1.3147 -1.5613
H 1.6248 1.4758 -0.0169
H 2.8936 0.3459 -0.4534
H 1.5853 0.4691 2.1515
H 4.1728 -0.7071 1.8884
H 2.8065 -1.1914 2.8756
H 3.4086 -1.8879 -0.0217
H 3.0238 -2.9694 1.2992
H 0.6778 -2.0904 1.3021
H 1.8996 -3.4951 -0.9834
H 0.2620 -3.7103 -0.3677
H -0.6156 -2.0305 -1.8050
H 0.7953 -2.4238 -2.8096
H -2.6902 -0.3876 -0.4941
H -2.6955 0.2843 1.1247
H -4.4480 1.3093 -0.4179
H -3.3337 2.5163 0.2137
H -3.5640 2.8980 -2.1868
H -3.1826 1.2001 -2.5327
H -0.9942 0.4685 -2.2274
H 0.2200 1.6472 -1.7059

Rotational constants (GHz): 0.464, 0.281, 0.208

**FC(F)(F)O[C@@]1(O[C@]23CNCC[C@@H]2CCO3)CCCOC1, C13H20F3NO4**

41
FC(F)(F)O[C@@]1(O[C@]23CNCC[C@@H]2CCO3)CCCOC1
F 1.1520 -0.3919 2.8053
C 0.4432 -1.5191 2.6967
F -0.3808 -1.5833 3.7381
F 1.3164 -2.5317 2.8231
O -0.2869 -1.6050 1.5857
C 0.2431 -1.1791 0.2843
O 0.2299 0.2042 0.2286
C -0.9061 0.9365 -0.2416
C -0.8866 1.0346 -1.7590
N 0.3659 1.6904 -2.1241
C 0.5170 3.0373 -1.5802
C 0.5063 2.9972 -0.0520
C -0.7883 2.3279 0.3593
C -1.1538 2.0369 1.8064
C -2.2500 0.9745 1.6221
O -2.0959 0.4377 0.2827
C 1.6908 -1.6063 0.0392
C 1.7396 -3.0495 -0.4371
C 1.0210 -3.1473 -1.7851
O -0.0027 -2.1603 -1.9083
C -0.6670 -1.9575 -0.6844
H -1.7824 1.5983 -2.0559
H -0.9109 0.0582 -2.2365
H 0.4602 1.7052 -3.1287
H 1.4595 3.4429 -1.9460
H -0.2887 3.7117 -1.9125
H 0.5681 4.0115 0.3446
H 1.3599 2.4274 0.3138
H -1.6155 2.8912 -0.0873
H -1.5254 2.9119 2.3356
H -0.2997 1.6324 2.3449
H -3.2490 1.4040 1.6744
H -2.1714 0.1558 2.3339
H 2.3027 -1.4398 0.9204
H 2.0556 -0.9418 -0.7432
H 2.7696 -3.3856 -0.5471
H 1.2712 -3.6990 0.3032
H 0.5854 -4.1408 -1.9258
H 1.7093 -2.9507 -2.6047
H -1.5927 -1.4299 -0.8746
H -0.9130 -2.9092 -0.2080

Rotational constants (GHz): 0.422, 0.307, 0.224

**FC(F)(F)O[C@@]1(O[C@]23CNCC[C@H]2CCO3)CCCOC1, C13H20F3NO4**

41
FC(F)(F)O[C@@]1(O[C@]23CNCC[C@H]2CCO3)CCCOC1
F 3.8858 -0.4250 -0.6657
C 2.9191 0.4112 -1.0322
F 3.4996 1.5205 -1.4886
F 2.2739 -0.1384 -2.0661
O 2.1432 0.6228 0.0402
C 0.8042 1.1774 -0.0827
O -0.0637 0.2697 -0.6774
C -0.5551 -0.9005 0.0015
C 0.5779 -1.8176 0.4386
N 0.0486 -3.1162 0.8214
C -0.6095 -3.7638 -0.3040
C -1.8563 -2.9665 -0.6387
C -1.5198 -1.5228 -1.0085
C -2.7269 -0.6003 -0.8453
C -2.6805 -0.2630 0.6490
O -1.3487 -0.5577 1.0959
C 0.4685 1.6063 1.3392
C 1.3079 2.8150 1.7414
C 1.1740 3.9144 0.7071
O 1.5699 3.4507 -0.5734
C 0.7589 2.3936 -1.0119
H 1.1021 -1.3777 1.2841
H 1.2774 -1.8825 -0.4044
H 0.8039 -3.6906 1.1675
H -0.8753 -4.7807 -0.0187
H 0.0426 -3.8208 -1.1904
H -2.4007 -3.4269 -1.4648
H -2.5079 -2.9775 0.2374
H -1.0836 -1.4748 -2.0054
H -2.6071 0.2973 -1.4469
H -3.6596 -1.0878 -1.1244
H -2.8992 0.7873 0.8447
H -3.3613 -0.8755 1.2389
H 0.6078 0.7752 2.0253
H -0.5909 1.8633 1.3534
H 2.3570 2.5322 1.8254
H 0.9803 3.1819 2.7149
H 0.1357 4.2702 0.6613
H 1.8192 4.7599 0.9325
H -0.2934 2.6986 -1.0577
H 1.0822 2.1192 -2.0125

Rotational constants (GHz): 0.492, 0.256, 0.203

**NCn1ccc(N(CC=O)S(=O)(=O)c2ncc(F)nn2)c1/C=N\O, C11H12FN7O4S**

36
NCn1ccc(N(CC=O)S(=O)(=O)c2ncc(F)nn2)c1/C=N\O
N 3.2248 -3.2994 -0.8910
C 1.9643 -2.8792 -1.4630
N 1.4683 -1.7141 -0.7516
C 2.0942 -0.4995 -0.7675
C 1.2903 0.4282 -0.1524
C 0.1191 -0.2643 0.2398
N -0.9975 0.2429 0.9562
C -0.8105 0.6892 2.3237
C -0.1800 2.0534 2.4748
O 0.0853 2.7903 1.5583
S -2.3621 0.6691 0.1662
O -3.3893 0.7832 1.1410
O -2.4797 -0.1711 -0.9735
C -2.0162 2.3191 -0.4428
N -1.1446 2.3873 -1.4598
C -0.8319 3.6092 -1.8243
C -1.4230 4.6862 -1.1526
F -1.1066 5.9180 -1.5103
N -2.2923 4.5602 -0.1903
N -2.6030 3.3130 0.1935
C 0.2554 -1.5930 -0.1264
C -0.7161 -2.6606 0.0915
N -0.5285 -3.8314 0.5760
O 0.8191 -4.0649 0.9065
H 3.0532 -3.7609 -0.0075
H 3.6849 -3.9563 -1.5058
H 2.1354 -2.6017 -2.5025
H 1.1719 -3.6256 -1.4307
H 3.0658 -0.4028 -1.2180
H 1.5015 1.4719 -0.0065
H -1.7744 0.7082 2.8356
H -0.1811 -0.0392 2.8396
H 0.0213 2.3481 3.5193
H -0.1323 3.7602 -2.6352
H -1.7529 -2.4433 -0.1299
H 0.7677 -4.9301 1.3194

Rotational constants (GHz): 0.450, 0.144, 0.131

**COCNC(=O)c1cccc(S(C)(=O)=O)c1, C10H13NO4S**

29
COCNC(=O)c1cccc(S(C)(=O)=O)c1
C -2.6652 -2.9499 2.1827
O -3.5233 -2.0884 1.4541
C -3.0819 -1.8563 0.1468
N -1.8883 -1.0468 0.0819
C -0.6505 -1.5899 -0.0884
O -0.4631 -2.7808 -0.2654
C 0.4969 -0.6243 -0.0546
C 1.7633 -1.1423 0.2165
C 2.8704 -0.3064 0.2862
C 2.7284 1.0594 0.0659
C 1.4680 1.5636 -0.2333
S 1.2690 3.2901 -0.5466
C 1.5886 3.4332 -2.2784
O 2.3074 3.9896 0.1489
O -0.1105 3.6147 -0.3299
C 0.3500 0.7398 -0.2906
H -1.6876 -2.4932 2.3467
H -2.5240 -3.8951 1.6547
H -3.1432 -3.1279 3.1406
H -2.8578 -2.7892 -0.3713
H -3.8918 -1.3286 -0.3486
H -1.9565 -0.0957 0.3986
H 1.8555 -2.2071 0.3741
H 3.8425 -0.7164 0.5177
H 3.5705 1.7329 0.1373
H 2.6029 3.1011 -2.4806
H 0.8600 2.8403 -2.8238
H 1.4773 4.4893 -2.5147
H -0.6071 1.1843 -0.5264

Rotational constants (GHz): 0.932, 0.230, 0.203

**N#Cc1ccc2cccc(C3CC3)c2c1, C14H11N**

26
N#Cc1ccc2cccc(C3CC3)c2c1
N -3.9469 -3.0233 0.4545
C -3.2286 -2.2208 0.0280
C -2.3434 -1.2280 -0.5087
C -2.7463 -0.4729 -1.6373
C -1.9018 0.4738 -2.1480
C -0.6295 0.7093 -1.5700
C 0.2469 1.6877 -2.0991
C 1.4732 1.8929 -1.5273
C 1.8762 1.1328 -0.4069
C 1.0581 0.1774 0.1452
C 1.4888 -0.6354 1.3158
C 2.3924 -0.0594 2.3655
C 0.9490 -0.3240 2.6889
C -0.2258 -0.0500 -0.4403
C -1.1145 -1.0205 0.0774
H -3.7152 -0.6540 -2.0788
H -2.1978 1.0581 -3.0089
H -0.0679 2.2637 -2.9589
H 2.1446 2.6361 -1.9335
H 2.8547 1.3006 0.0212
H 1.6274 -1.6890 1.1054
H 2.6916 0.9724 2.2607
H 3.1381 -0.7081 2.7978
H 0.2959 0.5318 2.7732
H 0.7113 -1.1503 3.3414
H -0.8304 -1.6007 0.9427

Rotational constants (GHz): 0.883, 0.507, 0.329